## Calculated effects of one substituent (gas phase, 298.15 K, from a machine-learned potential, ±2 kJ/mol)

### Bond dissociation enthalpy

substituent,molecule,product,bond dissociation enthalpy (kJ/mol)
carbamoyl,N#CCC(=O)CC(O)C(N)=O,N#CCC(=O)CC([O])C(N)=O + [H],446.9
H,N#CCC(=O)CCO,N#CCC(=O)CC[O] + [H],449.2
chloro,N#CCC(=O)CC(O)Cl,N#CCC(=O)CC([O])Cl + [H],453.5
cyanomethyl,N#CCC(=O)CC(O)CC#N,N#CCC(=O)CC([O])CC#N + [H],456.2
ethynyl,C#CC(O)CC(=O)CC#N,C#CC([O])CC(=O)CC#N + [H],456.3
2-furyl,N#CCC(=O)CC(O)c1ccco1,N#CCC(=O)CC([O])c1ccco1 + [H],456.8

substituent,molecule,product,bond dissociation enthalpy (kJ/mol)
4-pyridyl,CP(C)C1CCC=C1c1ccncc1,CP(C)C1C[CH]C=C1c1ccncc1 + [H],331.3
4-fluorophenyl,CP(C)C1CCC=C1c1ccc(F)cc1,CP(C)C1C[CH]C=C1c1ccc(F)cc1 + [H],332.7
4-aminophenyl,CP(C)C1CCC=C1c1ccc(N)cc1,CP(C)C1C[CH]C=C1c1ccc(N)cc1 + [H],334.6
methylthio,CSC1=CCCC1P(C)C,CSC1=C[CH]CC1P(C)C + [H],340.5
trimethylsilyl,CP(C)C1CCC=C1[Si](C)(C)C,CP(C)C1C[CH]C=C1[Si](C)(C)C + [H],345.0
trifluoromethyl,CP(C)C1CCC=C1C(F)(F)F,CP(C)C1C[CH]C=C1C(F)(F)F + [H],348.9
chloro,CP(C)C1CCC=C1Cl,CP(C)C1C[CH]C=C1Cl + [H],349.9
H,CP(C)C1C=CCC1,CP(C)C1C=C[CH]C1 + [H],350.9

### Hydrogenation of the C#C bond to C=C with [H][H]

substituent,molecule,product,reaction enthalpy (kJ/mol)
nitro,O=C(O)CC#CC[N+](=O)[O-],O=C(O)CC=CC[N+](=O)[O-],-186.6
cyano,N#CCC#CCC(=O)O,N#CCC=CCC(=O)O,-184.4
chloro,O=C(O)CC#CCCl,O=C(O)CC=CCCl,-183.9
dimethylamino,CN(C)CC#CCC(=O)O,CN(C)CC=CCC(=O)O,-183.4
fluoro,O=C(O)CC#CCF,O=C(O)CC=CCF,-183.3
bromo,O=C(O)CC#CCBr,O=C(O)CC=CCBr,-183.2
acetamido,CC(=O)NCC#CCC(=O)O,CC(=O)NCC=CCC(=O)O,-182.7
mercapto,O=C(O)CC#CCS,O=C(O)CC=CCS,-180.6
acetoxy,CC(=O)OCC#CCC(=O)O,CC(=O)OCC=CCC(=O)O,-180.0
trifluoromethyl,O=C(O)CC#CCC(F)(F)F,O=C(O)CC=CCC(F)(F)F,-179.9
methylsulfonyl,CS(=O)(=O)CC#CCC(=O)O,CS(=O)(=O)CC=CCC(=O)O,-179.2
hydroxy,O=C(O)CC#CCO,O=C(O)CC=CCO,-179.0
amino,NCC#CCC(=O)O,NCC=CCC(=O)O,-178.0
methylthio,CSCC#CCC(=O)O,CSCC=CCC(=O)O,-177.6
phenyl,O=C(O)CC#CCc1ccccc1,O=C(O)CC=CCc1ccccc1,-177.2
methoxy,COCC#CCC(=O)O,COCC=CCC(=O)O,-176.6
carboxy,O=C(O)CC#CCC(=O)O,O=C(O)CC=CCC(=O)O,-175.4
formyl,O=CCC#CCC(=O)O,O=CCC=CCC(=O)O,-173.1
methoxycarbonyl,COC(=O)CC#CCC(=O)O,COC(=O)CC=CCC(=O)O,-172.6
methyl,CCC#CCC(=O)O,CCC=CCC(=O)O,-170.0
acetyl,CC(=O)CC#CCC(=O)O,CC(=O)CC=CCC(=O)O,-170.0
H,CC#CCC(=O)O,CC=CCC(=O)O,-169.5
benzyl,O=C(O)CC#CCCc1ccccc1,O=C(O)CC=CCCc1ccccc1,-169.2
aminomethyl,NCCC#CCC(=O)O,NCCC=CCC(=O)O,-168.9
cyclopropyl,O=C(O)CC#CCC1CC1,O=C(O)CC=CCC1CC1,-168.7
vinyl,C=CCC#CCC(=O)O,C=CCC=CCC(=O)O,-168.2
ethyl,CCCC#CCC(=O)O,CCCC=CCC(=O)O,-167.6
isopropyl,CC(C)CC#CCC(=O)O,CC(C)CC=CCC(=O)O,-167.4
hydroxymethyl,O=C(O)CC#CCCO,O=C(O)CC=CCCO,-167.3
carbamoyl,NC(=O)CC#CCC(=O)O,NC(=O)CC=CCC(=O)O,-165.6
tert-butyl,CC(C)(C)CC#CCC(=O)O,CC(C)(C)CC=CCC(=O)O,-164.0